**Bond strengths of CC(=O)ON1CCN(S)CC1, calculated (gas phase, 298.15 K, from a machine-learned potential, ±2 kJ/mol)**

| bond | radicals formed | bond dissociation enthalpy (kJ/mol) |
| --- | --- | --- |
| C-H | [CH2]C(=O)ON1CCN(S)CC1 + [H] (hydrogen atom) | 411.8 |
| C-H | CC(=O)ON1[CH]CN(S)CC1 + [H] (hydrogen atom) | 396.2 |
| C-H | CC(=O)ON1C[CH]N(S)CC1 + [H] (hydrogen atom) | 393.6 |
| C-C | [CH3] (methyl radical) + O=[C]ON1CCN(S)CC1 | 379.6 |
| S-H | CC(=O)ON1CCN([S])CC1 + [H] (hydrogen atom) | 290.3 |
| C-O | C[C]=O (acetyl radical) + [O]N1CCN(S)CC1 | 273.3 |
| N-S | CC(=O)ON1CC[N]CC1 + [SH] (sulfanyl radical) | 257.4 |
| N-O | CC([O])=O + SN1CC[N]CC1 | 222.7 |